Calculated geometry (gas phase, Å, at the energy minimum)

C(=C/c1ccncc1)/C=N\Oc1ccccc1, C14H12N2O

29
C(=C/c1ccncc1)/C=N\Oc1ccccc1
C -1.01 0.52 0.90
C -1.19 0.95 2.16
C -0.32 0.71 3.32
C 1.08 0.71 3.23
C 1.82 0.48 4.38
N 1.29 0.25 5.58
C -0.04 0.27 5.66
C -0.87 0.50 4.58
C 0.05 -0.37 0.48
N 0.37 -0.67 -0.73
O -0.40 0.05 -1.64
C -0.16 -0.31 -2.95
C 0.71 -1.33 -3.34
C 0.86 -1.59 -4.70
C 0.17 -0.85 -5.65
C -0.69 0.16 -5.24
C -0.86 0.44 -3.90
H -1.73 0.81 0.15
H -2.09 1.52 2.38
H 1.58 0.92 2.30
H 2.91 0.48 4.33
H -0.46 0.10 6.64
H -1.95 0.51 4.71
H 0.64 -0.90 1.21
H 1.24 -1.89 -2.60
H 1.53 -2.38 -5.01
H 0.29 -1.07 -6.71
H -1.24 0.74 -5.98
H -1.52 1.23 -3.56

Rotational constants (GHz): 1.995, 0.149, 0.142

C=C(C)/C=C/C=N/C#N, C7H8N2

17
C=C(C)/C=C/C=N/C#N
C -1.85 -1.31 1.72
C -1.22 -0.29 1.11
C -1.57 1.14 1.37
C -0.15 -0.60 0.16
C 0.56 0.32 -0.52
C 1.60 -0.09 -1.43
N 2.28 0.79 -2.09
C 3.23 0.34 -2.92
N 4.07 0.04 -3.67
H -2.65 -1.13 2.42
H -1.58 -2.34 1.52
H -1.88 1.64 0.45
H -2.38 1.21 2.09
H -0.71 1.69 1.75
H 0.07 -1.65 0.01
H 0.39 1.38 -0.41
H 1.78 -1.16 -1.55

Rotational constants (GHz): 7.331, 0.542, 0.507

C=C(C)/C=C\C=N\C#N, C7H8N2

17
C=C(C)/C=C\C=N\C#N
C -2.43 0.58 1.36
C -1.33 0.23 0.67
C -1.38 -0.92 -0.29
C -0.12 1.02 0.90
C 1.12 0.92 0.38
C 1.62 -0.02 -0.59
N 2.86 0.07 -0.95
C 3.29 -0.82 -1.86
N 3.75 -1.55 -2.64
H -2.41 1.41 2.06
H -3.36 0.05 1.24
H -2.38 -1.35 -0.31
H -1.14 -0.60 -1.31
H -0.68 -1.70 -0.01
H -0.26 1.81 1.63
H 1.87 1.63 0.72
H 0.97 -0.78 -1.01

Rotational constants (GHz): 4.743, 0.682, 0.599

C=C(C)/C=C/C=N\C(=O)O, C7H9NO2

19
C=C(C)/C=C/C=N\C(=O)O
C 2.37 0.21 -2.21
C 1.64 0.18 -1.08
C 2.26 0.31 0.28
C 0.20 0.01 -1.18
C -0.65 -0.03 -0.13
C -2.08 -0.20 -0.35
N -2.99 -0.26 0.54
C -2.66 -0.09 1.88
O -2.35 0.95 2.40
O -2.81 -1.24 2.55
H 3.44 0.34 -2.18
H 1.90 0.12 -3.18
H 1.85 1.16 0.81
H 2.06 -0.58 0.88
H 3.34 0.43 0.19
H -0.21 -0.09 -2.18
H -0.29 0.07 0.88
H -2.40 -0.28 -1.39
H -2.64 -1.03 3.48

Rotational constants (GHz): 3.081, 0.571, 0.520

C=C(C)/C=C\C=N\C(=O)O, C7H9NO2

19
C=C(C)/C=C\C=N\C(=O)O
C -3.01 1.37 -0.20
C -1.84 0.71 -0.13
C -1.82 -0.79 -0.17
C -0.63 1.52 -0.01
C 0.67 1.18 0.09
C 1.25 -0.15 0.09
N 2.52 -0.28 0.20
C 2.96 -1.65 0.19
O 2.27 -2.63 0.10
O 4.29 -1.71 0.31
H -3.05 2.45 -0.17
H -3.95 0.84 -0.29
H -2.83 -1.18 -0.27
H -1.37 -1.21 0.73
H -1.24 -1.16 -1.02
H -0.84 2.58 0.01
H 1.40 1.98 0.17
H 0.63 -1.03 0.01
H 4.60 -0.81 0.36

Rotational constants (GHz): 3.770, 0.547, 0.479

C=C(C)/C=C/C=N\C(C)=O, C8H11NO

21
C=C(C)/C=C/C=N\C(C)=O
C 0.28 -2.19 -2.90
C 0.48 -1.25 -1.97
C 1.81 -0.58 -1.79
C -0.62 -0.86 -1.10
C -0.55 0.06 -0.12
C -1.72 0.38 0.68
N -1.77 1.19 1.67
C -0.64 1.92 2.06
C -0.10 1.53 3.41
O -0.20 2.84 1.40
H 1.07 -2.51 -3.56
H -0.69 -2.66 -3.01
H 2.53 -0.96 -2.51
H 2.20 -0.76 -0.78
H 1.72 0.50 -1.92
H -1.57 -1.35 -1.28
H 0.37 0.59 0.09
H -2.64 -0.14 0.42
H -0.88 1.66 4.16
H 0.76 2.14 3.65
H 0.16 0.47 3.40

Rotational constants (GHz): 2.973, 0.569, 0.521